Computed enthalpies of isomers (isolated molecules, 298.15 K)

C7H11FN4O2 (±3 kJ/mol):

| isomer | enthalpy above the lowest of these (kJ/mol) |
| --- | --- |
| COc1nc(F)nc([C@@](C)(N)OC)n1 | 0 |
| CNc1n[nH]nc1C(=O)[C@@H](F)CCO | 100 |
| CCOc1c(F)nc(CO)nc1NN | 98 |

C14H20FN3O4S (±1.4 kJ/mol):

| isomer | enthalpy above the lowest of these (kJ/mol) |
| --- | --- |
| CSc1cccc(C(=O)O[C@@H](F)[C@@H](C(N)=O)[C@@H](C)OCN)c1N | 4 |
| CSc1cccc(C(=O)O[C@@H](F)[C@H](C(N)=O)[C@@H](C)OCN)c1N | 7 |
| CSc1cccc(C(=O)O[C@@H](F)[C@@H](C(N)=O)[C@H](C)OCN)c1N | 0 |
| CSc1cccc(C(=O)O[C@@H](F)[C@H](C(N)=O)[C@H](C)OCN)c1N | 3 |

C13H12F3NO (±3 kJ/mol):

| isomer | enthalpy above the lowest of these (kJ/mol) |
| --- | --- |
| CC(=O)N[C@@H]1C=C(c2ccc(C(F)(F)F)cc2)C1 | 73 |
| Nc1ccc([C@H]2C=C[C@@H](OC(F)(F)F)C=C2)cc1 | 75 |
| N#CCC[C@@H](CC=O)c1ccc(C(F)(F)F)cc1 | 40 |
| COCc1ccc(-c2ccc(C(F)(F)F)cc2)[nH]1 | 51 |
| C#CCCC(=O)NCc1ccc(C(F)(F)F)cc1 | 119 |
| OCCc1ccc(-c2ccc(C(F)(F)F)cc2)[nH]1 | 0 |
| CC#CCC(=O)NCc1ccc(C(F)(F)F)cc1 | 103 |
| Cc1c(C(F)(F)F)cc2cnccc2c1CCO | 0 |

C12H15NO (±3 kJ/mol):

| isomer | enthalpy above the lowest of these (kJ/mol) |
| --- | --- |
| C=CC[C@@H](O)/C=C/c1ccc(N)cc1 | 10 |
| C=CO[C@@H](N)/C=C/c1ccc(C)cc1 | 28 |
| C=CO[C@@H](/C=C/c1ccccc1)CN | 57 |
| NC[C@@H](C=O)/C=C/Cc1ccccc1 | 0 |
| C=CO[C@@H](/C=C/c1ccncc1)CC | 58 |
| Nc1ccc([C@@H](O)/C=C/C2CC2)cc1 | 52 |
| C=C(C)[C@@H](O)/C=C/c1ccc(N)cc1 | 0 |
| C=CO[C@@H](N)/C=C/Cc1ccccc1 | 48 |

C13H19N3O4S2 (±1.3 kJ/mol):

| isomer | enthalpy above the lowest of these (kJ/mol) |
| --- | --- |
| CC(=O)c1cc(NC[C@@H]2CCN[C@@H](S(=O)(=O)CO)S2)ccn1 | 7 |
| CC(=O)c1cc(NC[C@@H]2CCN[C@H](S(=O)(=O)CO)S2)ccn1 | 0 |

C10H10N2O2S (±3 kJ/mol):

| isomer | enthalpy above the lowest of these (kJ/mol) |
| --- | --- |
| CS(=O)(=O)c1nc(-c2ccccc2)c[nH]1 | 58 |
| Nc1ccc2cccc(S(N)(=O)=O)c2c1 | 0 |
| CNCOC(=O)c1ccc2sncc2c1 | 10 |
| Cc1cc(S(N)(=O)=O)c2cnccc2c1 | 29 |
| C#Cc1cc(C(=O)NCN)c(S)cc1O | 134 |
| C#Cc1cc(S(C)(=O)=O)nc(C2CC2)n1 | 325 |

C9H10F3NOSi (±1 kJ/mol):

| isomer | enthalpy above the lowest of these (kJ/mol) |
| --- | --- |
| O/N=C(/C[SiH3])c1ccc(C(F)(F)F)cc1 | 15 |
| O/N=C(\C[SiH3])c1ccc(C(F)(F)F)cc1 | 0 |

C7H10O4 (±0.9 kJ/mol):

| isomer | enthalpy above the lowest of these (kJ/mol) |
| --- | --- |
| C#C[C@@H](O)[C@H](O)CC(=O)OC | 1 |
| C#C[C@@H](O)[C@@H](O)CC(=O)OC | 0 |